# Calculated tautomers (isolated molecules, 298.15 K, machine-learned potential, ±1.7 kJ/mol)

| tautomer A | tautomer B | ΔH (A to B) (kJ/mol) | ΔG (A to B) (kJ/mol) | B at equilibrium (%) |
| --- | --- | --- | --- | --- |
| CC(O)=NC1C=COC1 | CC(=O)NC1C=COC1 | -60 | -61 | >99 |
| C=C(O)NC1C=COC1 | CC(=O)NC1C=COC1 | -103 | -107 | >99 |
| C=C(O)OC1C=COC1 | CC(=O)OC1C=COC1 | -109 | -112 | >99 |
| OC(O)=C1C=COC1 | O=C(O)C1C=COC1 | -92 | -88 | >99 |
| OC(O)=CC1C=COC1 | O=C(O)CC1C=COC1 | -101 | -105 | >99 |
| OC=C1C=COC1 | O=CC1C=COC1 | -16 | -16 | >99 |
| [O-][N+](O)=C1C=COC1 | O=[N+]([O-])C1C=COC1 | -29 | -28 | >99 |
| OC(O)=C1CCOCC1 | O=C(O)C1CCOCC1 | -107 | -104 | >99 |
| C=C(O)C1=NCCO1 | CC(=O)C1=NCCO1 | -20 | -25 | >99 |